Electron affinities of radicals (computed, isolated molecules, 298.15 K, from a machine-learned potential, ±0.02 eV)

radical	anion	electron affinity (eV)
CCCCCC[CH]C(=O)OC	CCCCCC[CH-]C(=O)OC	1.568